A distorted molecule, computed positions (Å), displacements from the relaxed shape (Å), forces (kcal/mol/Å, ±0.2) and work on the way back, half of force times distance (kcal/mol). Atoms in the order of the SMILES, hydrogens last

## O=C1NC(=O)[C@@H](c2ccc([N+](=O)[O-])cc2)N1

atom x y z dx dy dz Fx Fy Fz work
O1 2.896 3.597 0.329 0.020 0.051 0.023 -23.6 -90.7 -3.0 2.6
C2 2.443 2.449 0.065 -0.017 -0.015 0.080 17.6 91.1 -25.9 1.9
N3 3.165 1.195 0.151 0.027 -0.052 0.027 -110.0 83.5 -32.0 4.1
C4 2.494 0.209 -0.414 0.036 0.024 -0.002 -35.5 -59.0 -6.1 1.3
O5 2.771 -0.967 -0.431 -0.031 -0.002 0.020 9.6 0.0 -4.8 0.2
C6 1.156 0.722 -0.972 0.009 -0.047 -0.004 8.9 94.6 95.1 2.4
C7 -0.066 0.099 -0.438 -0.016 0.071 -0.012 1.8 -76.9 -6.4 2.7
C8 -0.820 0.581 0.651 -0.004 0.033 0.038 -14.7 5.7 -0.2 -0.1
C9 -1.926 -0.181 1.149 -0.034 -0.009 0.031 57.2 13.3 -47.3 1.8
C10 -2.161 -1.408 0.533 0.016 0.002 -0.034 -45.4 51.4 81.6 1.7
N11 -3.309 -2.138 1.123 0.007 0.035 0.029 -2.3 -42.5 -43.1 1.4
O12 -3.934 -1.688 2.029 -0.012 0.012 -0.015 -8.8 41.9 43.4 0.0
O13 -3.632 -3.201 0.613 -0.046 0.032 0.064 15.6 -11.2 -18.1 1.1
C14 -1.418 -1.895 -0.439 0.009 0.059 0.026 60.8 -85.4 -91.8 3.4
C15 -0.287 -1.249 -0.990 0.071 -0.025 -0.031 -84.4 88.1 105.8 5.7
N16 1.227 2.226 -0.560 -0.020 0.073 0.011 102.1 -158.6 63.2 6.5
H17 4.002 1.190 0.555 -0.040 0.007 -0.002 94.5 -8.7 45.1 2.0
H18 1.169 0.720 -1.974 -0.015 0.069 0.080 3.8 -9.2 -86.2 3.8
H19 -0.583 1.604 1.058 -0.010 0.089 0.029 -7.3 -31.3 -9.3 1.5
H20 -2.534 0.183 1.917 -0.032 -0.025 -0.005 -16.8 7.6 22.2 -0.1
H21 -1.607 -2.935 -0.841 0.079 -0.013 0.021 -3.2 30.9 15.4 0.2
H22 0.263 -1.662 -1.729 0.014 -0.029 0.026 39.9 -25.7 -49.0 0.0
H23 0.657 2.796 -1.002 -0.048 -0.093 -0.017 -59.9 91.1 -48.8 2.4

Sum of the work: 46.3 kcal/mol. Energy above the relaxed shape: 46.7 kcal/mol